Heats of reaction, calculated (isolated molecules, 298.15 K, ±0.8 kcal/mol)

{"reaction": "C=CN1CCOC(C(C)(C)C)C1 + BrBr -> CC(C)(C)C1CN(C(Br)CBr)CCO1", "type": "addition of bromine to the C=C bond", "delta_h_kcal_per_mol": -26.0}
{"reaction": "C=CN1CCOC(C(C)(C)C)C1 + Br -> CC(Br)N1CCOC(C(C)(C)C)C1", "type": "addition of hydrogen bromide to the C=C bond", "delta_h_kcal_per_mol": -20.5}
{"reaction": "C=CN1CCOC(C(C)(C)C)C1 + C -> C=CN1CCOC(C(C)C)C1 + CC", "type": "exchange of groups with methane", "delta_h_kcal_per_mol": 4.3}
{"reaction": "C=CN1CCOC(C(C)(C)C)C1 + ClCl -> C=CN1CCOC(Cl)(C(C)(C)C)C1 + Cl", "type": "chlorination of a saturated carbon", "delta_h_kcal_per_mol": -32.4}
{"reaction": "C=CN1CCOC(C(C)(C)C)C1 + O -> CC(C)(C)C1CN(CCO)CCO1", "type": "addition of water to the C=C bond", "delta_h_kcal_per_mol": -5.8}
{"reaction": "C=CN1CCOC(C(C)(C)C)C1 + Cl -> CC(C)(C)C1CN(CCCl)CCO1", "type": "addition of hydrogen chloride to the C=C bond", "delta_h_kcal_per_mol": -9.2}
{"reaction": "C=CN1CCOC(C(C)(C)C)C1 + ClCl -> C=CN1CC(Cl)OC(C(C)(C)C)C1 + Cl", "type": "chlorination of a saturated carbon", "delta_h_kcal_per_mol": -32.7}
{"reaction": "C=CN1CCOC(C(C)(C)C)C1 + [H][H] -> CCN1CCOC(C(C)(C)C)C1", "type": "hydrogenation of the C=C bond", "delta_h_kcal_per_mol": -25.5}
{"reaction": "O=CC(Cc1ccncc1)B(O)O + CO -> COC(O)C(Cc1ccncc1)B(O)O", "type": "addition of methanol to the carbonyl group", "delta_h_kcal_per_mol": -10.6}
{"reaction": "O=CC(Cc1ccncc1)B(O)O + C -> CC=O + OB(O)CCc1ccncc1", "type": "exchange of groups with methane", "delta_h_kcal_per_mol": 6.0}
{"reaction": "O=CC(Cc1ccncc1)B(O)O + C -> CC(C=O)B(O)O + Cc1ccncc1", "type": "exchange of groups with methane", "delta_h_kcal_per_mol": 2.3}
{"reaction": "O=CC(Cc1ccncc1)B(O)O + OO -> O=C(O)C(Cc1ccncc1)B(O)O + O", "type": "oxidation of the C(=O)-H group with hydrogen peroxide", "delta_h_kcal_per_mol": -88.6}
{"reaction": "O=CC(Cc1ccncc1)B(O)O + O -> OB(O)C(Cc1ccncc1)C(O)O", "type": "hydration of the carbonyl group", "delta_h_kcal_per_mol": -6.7}
{"reaction": "O=CC(Cc1ccncc1)B(O)O + O[N+](=O)[O-] -> O=CC(Cc1ccncc1[N+](=O)[O-])B(O)O + O", "type": "nitration of the aromatic ring with nitric acid", "delta_h_kcal_per_mol": -25.2}
{"reaction": "O=CC(Cc1ccncc1)B(O)O + [H][H] -> OCC(Cc1ccncc1)B(O)O", "type": "hydrogenation of the C=O bond", "delta_h_kcal_per_mol": -16.0}
{"reaction": "O=CC(Cc1ccncc1)B(O)O + ClCl -> O=CC(Cc1ccncc1Cl)B(O)O + Cl", "type": "chlorination of the aromatic ring", "delta_h_kcal_per_mol": -28.6}
{"reaction": "O=C(CC1CCCNC1)C1CCSCC1 + O -> OC(O)(CC1CCCNC1)C1CCSCC1", "type": "hydration of the carbonyl group", "delta_h_kcal_per_mol": 0.9}
{"reaction": "O=C(CC1CCCNC1)C1CCSCC1 + ClCl -> O=C(CC1CCCNC1Cl)C1CCSCC1 + Cl", "type": "chlorination of a saturated carbon", "delta_h_kcal_per_mol": -34.5}
{"reaction": "O=C(CC1CCCNC1)C1CCSCC1 + [H][H] -> OC(CC1CCCNC1)C1CCSCC1", "type": "hydrogenation of the C=O bond", "delta_h_kcal_per_mol": -13.1}
{"reaction": "O=C(CC1CCCNC1)C1CCSCC1 + C -> CC(=O)C1CCSCC1 + CC1CCCNC1", "type": "exchange of groups with methane", "delta_h_kcal_per_mol": 0.9}
{"reaction": "O=C(CC1CCCNC1)C1CCSCC1 + C -> CCC1CCCNC1 + O=CC1CCSCC1", "type": "exchange of groups with methane", "delta_h_kcal_per_mol": 7.6}
{"reaction": "O=C(CC1CCCNC1)C1CCSCC1 + CO -> COC(O)(CC1CCCNC1)C1CCSCC1", "type": "addition of methanol to the carbonyl group", "delta_h_kcal_per_mol": -7.0}
{"reaction": "O=C(CC1CCCNC1)C1CCSCC1 + NO -> ON=C(CC1CCCNC1)C1CCSCC1 + O", "type": "oxime formation", "delta_h_kcal_per_mol": -13.2}
{"reaction": "O=C(CC1CCCNC1)C1CCSCC1 + C#N -> N#CC(O)(CC1CCCNC1)C1CCSCC1", "type": "addition of hydrogen cyanide to the carbonyl group", "delta_h_kcal_per_mol": -9.6}
{"reaction": "N#CCC=CC(O)C(F)(F)F + C -> CC#N + CC=CC(O)C(F)(F)F", "type": "exchange of groups with methane", "delta_h_kcal_per_mol": 0.5}
{"reaction": "N#CCC=CC(O)C(F)(F)F + Cl -> N#CCC(Cl)CC(O)C(F)(F)F", "type": "addition of hydrogen chloride to the C=C bond", "delta_h_kcal_per_mol": -15.2}
{"reaction": "N#CCC=CC(O)C(F)(F)F + Br -> N#CCCC(Br)C(O)C(F)(F)F", "type": "addition of hydrogen bromide to the C=C bond", "delta_h_kcal_per_mol": -15.5}
{"reaction": "N#CCC=CC(O)C(F)(F)F + Br -> N#CCC(Br)CC(O)C(F)(F)F", "type": "addition of hydrogen bromide to the C=C bond", "delta_h_kcal_per_mol": -18.0}
{"reaction": "N#CCC=CC(O)C(F)(F)F + O -> N#CCC(O)CC(O)C(F)(F)F", "type": "addition of water to the C=C bond", "delta_h_kcal_per_mol": -14.0}
{"reaction": "N#CCC=CC(O)C(F)(F)F + ClCl -> N#CC(Cl)C=CC(O)C(F)(F)F + Cl", "type": "chlorination of a saturated carbon", "delta_h_kcal_per_mol": -22.0}
{"reaction": "N#CCC=CC(O)C(F)(F)F + O -> NC(=O)CC=CC(O)C(F)(F)F", "type": "addition of water to the C≡N bond", "delta_h_kcal_per_mol": -18.2}
{"reaction": "N#CCC=CC(O)C(F)(F)F + Cl -> N#CCCC(Cl)C(O)C(F)(F)F", "type": "addition of hydrogen chloride to the C=C bond", "delta_h_kcal_per_mol": -13.7}